**Calculated geometry of COC(=O)[C@@](N)(CO)/C(=C/c1c[nH]cn1)C(F)F, C10H13F2N3O3 (isolated molecules, Å, at the energy minimum)**

Rotational constants (GHz): 0.709, 0.250, 0.246

31
COC(=O)[C@@](N)(CO)/C(=C/c1c[nH]cn1)C(F)F
C 1.2523 -2.9545 2.1232
O 0.5911 -1.8166 1.5573
C 1.0948 -0.6367 1.9342
O 1.9996 -0.5252 2.7271
C 0.3062 0.5270 1.3250
N -0.9941 0.5952 1.9874
C 1.0432 1.8404 1.6315
O 1.1102 2.0923 3.0206
C 0.1452 0.3553 -0.1782
C -1.0679 0.4019 -0.7475
C -1.4345 0.2962 -2.1488
C -2.7224 0.3709 -2.6226
N -2.6280 0.2252 -3.9812
C -1.3103 0.0713 -4.2782
N -0.5620 0.1088 -3.2067
C 1.3912 0.2193 -1.0038
F 2.3705 -0.4202 -0.2911
F 1.8960 1.4551 -1.2989
H 1.1953 -2.9249 3.2081
H 2.2955 -2.9653 1.8188
H 0.7285 -3.8188 1.7324
H -1.3894 -0.3306 2.0909
H -0.8511 0.9892 2.9100
H 0.4710 2.6518 1.1866
H 2.0357 1.8194 1.1826
H 1.7033 1.4219 3.3770
H -1.9029 0.5619 -0.0774
H -3.6610 0.5139 -2.1195
H -3.3868 0.2442 -4.6368
H -0.9571 -0.0602 -5.2859
H 1.2382 -0.3084 -1.9365